**Bond strengths (computed, isolated molecules, 298.15 K, ±2 kJ/mol)**

CC(C)(C)c1cccc2cc(C#N)[nH]c12:

bond	radicals formed	bond dissociation enthalpy (kJ/mol)
C-C	methyl radical ([CH3]) + C[C](C)c1cccc2cc(C#N)[nH]c12	314.6
C-C	tert-butyl radical (C[C](C)C) + N#Cc1cc2ccc[c]c2[nH]1	415.3
C-C	CC(C)(C)c1cccc2c[c][nH]c12 + [C]#N	585.5
C-H	[CH2]C(C)(C)c1cccc2cc(C#N)[nH]c12 + hydrogen atom ([H])	418.8
C-H	CC(C)(C)c1[c]ccc2cc(C#N)[nH]c12 + hydrogen atom ([H])	465.9
C-H	CC(C)(C)c1c[c]cc2cc(C#N)[nH]c12 + hydrogen atom ([H])	473.3
C-H	CC(C)(C)c1cc[c]c2cc(C#N)[nH]c12 + hydrogen atom ([H])	476.4
C-H	CC(C)(C)c1cccc2[c]c(C#N)[nH]c12 + hydrogen atom ([H])	506.0
N-H	CC(C)(C)c1cccc2c1[N]C(C#N)=C2 + hydrogen atom ([H])	384.0

CNC(=O)CCl:

bond	radicals formed	bond dissociation enthalpy (kJ/mol)
C-N	methyl radical ([CH3]) + [NH]C(=O)CCl	410.0
C-N	C[NH] + O=[C]CCl	413.3
C-C	CN[C]=O + [CH2]Cl	358.9
C-Cl	[CH2]C(=O)NC + chlorine atom ([Cl])	336.9
C-H	[CH2]NC(=O)CCl + hydrogen atom ([H])	392.9
N-H	C[N]C(=O)CCl + hydrogen atom ([H])	459.3
C-H	CNC(=O)[CH]Cl + hydrogen atom ([H])	390.9

NCOc1cccc(C(F)(F)F)c1:

bond	radicals formed	bond dissociation enthalpy (kJ/mol)
C-N	amino radical ([NH2]) + [CH2]Oc1cccc(C(F)(F)F)c1	375.4
C-O	[CH2]N + [O]c1cccc(C(F)(F)F)c1	280.5
C-O	NC[O] + FC(F)(F)c1c[c]ccc1	427.0
C-C	NCOc1c[c]ccc1 + F[C](F)F	462.2
C-F	NCOc1cccc([C](F)F)c1 + fluorine atom ([F])	499.0
N-H	[NH]COc1cccc(C(F)(F)F)c1 + hydrogen atom ([H])	431.7
C-H	N[CH]Oc1cccc(C(F)(F)F)c1 + hydrogen atom ([H])	399.3
C-H	NCOc1[c]ccc(C(F)(F)F)c1 + hydrogen atom ([H])	470.0
C-H	NCOc1c[c]cc(C(F)(F)F)c1 + hydrogen atom ([H])	473.4
C-H	NCOc1cc[c]c(C(F)(F)F)c1 + hydrogen atom ([H])	481.7
C-H	NCOc1[c]c(C(F)(F)F)ccc1 + hydrogen atom ([H])	475.8

Cc1cc(N)no1:

bond	radicals formed	bond dissociation enthalpy (kJ/mol)
C-C	methyl radical ([CH3]) + Nc1c[c]on1	468.3
C-N	Cc1c[c]no1 + amino radical ([NH2])	458.3
C-H	[CH2]c1cc(N)no1 + hydrogen atom ([H])	377.0
C-H	Cc1[c]c(N)no1 + hydrogen atom ([H])	506.3
N-H	Cc1cc([NH])no1 + hydrogen atom ([H])	392.8

C#Cc1cccc2cc(C=O)[nH]c12:

bond	radicals formed	bond dissociation enthalpy (kJ/mol)
C-C	[C]#C + O=Cc1cc2ccc[c]c2[nH]1	595.3
C-C	C#Cc1cccc2c[c][nH]c12 + formyl radical ([CH]=O)	453.9
C-H	[C]#Cc1cccc2cc(C=O)[nH]c12 + hydrogen atom ([H])	537.4
C-H	C#Cc1[c]ccc2cc(C=O)[nH]c12 + hydrogen atom ([H])	478.3
C-H	C#Cc1c[c]cc2cc(C=O)[nH]c12 + hydrogen atom ([H])	474.7
C-H	C#Cc1cc[c]c2cc(C=O)[nH]c12 + hydrogen atom ([H])	475.4
C-H	C#Cc1cccc2[c]c(C=O)[nH]c12 + hydrogen atom ([H])	503.1
C-H	C#Cc1cccc2cc([C]=O)[nH]c12 + hydrogen atom ([H])	387.1
N-H	C#Cc1cccc2c1[N]C(C=O)=C2 + hydrogen atom ([H])	409.0

O=[N+]([O-])CNS(=O)(=O)c1cccc(Br)c1:

bond	radicals formed	bond dissociation enthalpy (kJ/mol)
C-N	[CH2][N+](=O)[O-] + [NH]S(=O)(=O)c1cccc(Br)c1	379.1
N-S	[NH]C[N+](=O)[O-] + O=[S](=O)c1cccc(Br)c1	308.9
C-S	O=[N+]([O-])CN[S](=O)=O + Brc1c[c]ccc1	359.8
C-Br	O=[N+]([O-])CNS(=O)(=O)c1c[c]ccc1 + bromine atom ([Br])	342.1
C-H	O=[N+]([O-])[CH]NS(=O)(=O)c1cccc(Br)c1 + hydrogen atom ([H])	379.9
N-H	O=[N+]([O-])C[N]S(=O)(=O)c1cccc(Br)c1 + hydrogen atom ([H])	449.4
C-H	O=[N+]([O-])CNS(=O)(=O)c1[c]ccc(Br)c1 + hydrogen atom ([H])	482.1
C-H	O=[N+]([O-])CNS(=O)(=O)c1c[c]cc(Br)c1 + hydrogen atom ([H])	475.3
C-H	O=[N+]([O-])CNS(=O)(=O)c1cc[c]c(Br)c1 + hydrogen atom ([H])	479.3
C-H	O=[N+]([O-])CNS(=O)(=O)c1[c]c(Br)ccc1 + hydrogen atom ([H])	484.8
C-N	O=[N+][O-] + [CH2]NS(=O)(=O)c1cccc(Br)c1	238.9